Conformers of C=C[C@H](CO)C[C@H](C=C)P(C)C (computed, isolated molecules, atoms numbered as in the SMILES, hydrogens last, machine-learned potential, ±0.4 kJ/mol)

conformer: shape | ΔE (kJ/mol)
- 1: C1-C2-C3-C4 -108°; C2-C3-C4-O5 63°; C3-C4-O5-H19 -49°; C2-C3-C6-C7 -63°; C3-C6-C7-C8 -62° | 0.0
- 2: C1-C2-C3-C4 -107°; C2-C3-C4-O5 62°; C3-C4-O5-H19 -49°; C2-C3-C6-C7 -65°; C3-C6-C7-C8 -70° | 7.1
- 3: C1-C2-C3-C4 -121°; C2-C3-C4-O5 -69°; C3-C4-O5-H19 174°; C2-C3-C6-C7 176°; C3-C6-C7-C8 -179° | 11.2
- 4: C1-C2-C3-C4 -124°; C2-C3-C4-O5 -63°; C3-C4-O5-H19 -82°; C2-C3-C6-C7 -178°; C3-C6-C7-C8 -85° | 11.8
- 5: C1-C2-C3-C4 114°; C2-C3-C4-O5 -66°; C3-C4-O5-H19 -67°; C2-C3-C6-C7 -72°; C3-C6-C7-C8 -65° | 12.8